Calculated conformers (gas phase, atoms numbered as in the SMILES, hydrogens last, from a machine-learned potential, ±0.1 kcal/mol):

CC(=O)N[C@H](Cc1cnc[nH]1)[C@@H]1CCCCO1

| conformer | shape | ΔE (kcal/mol) |
| --- | --- | --- |
| 1 | C1-C2-N4-C5 176°; C2-N4-C5-C6 -73°; N4-C5-C6-C7 127°; C5-C6-C7-C8 120°; N4-C5-C12-C13 -177°; C5 on C12 equatorial; hydrogen bond N11-H···O3 2.01 Å | 0.00 |
| 2 | C1-C2-N4-C5 -178°; C2-N4-C5-C6 -108°; N4-C5-C6-C7 50°; C5-C6-C7-C8 -151°; N4-C5-C12-C13 -179°; C5 on C12 equatorial; hydrogen bond N11-H···O3 1.97 Å | 0.62 |
| 3 | C1-C2-N4-C5 176°; C2-N4-C5-C6 -84°; N4-C5-C6-C7 -174°; C5-C6-C7-C8 -91°; N4-C5-C12-C13 -155°; C5 on C12 equatorial | 4.65 |
| 4 | C1-C2-N4-C5 -176°; C2-N4-C5-C6 -110°; N4-C5-C6-C7 54°; C5-C6-C7-C8 -155°; N4-C5-C12-C13 -179°; hydrogen bond N11-H···O3 1.96 Å | 6.24 |
| 5 | C1-C2-N4-C5 -177°; C2-N4-C5-C6 -109°; N4-C5-C6-C7 52°; C5-C6-C7-C8 -153°; N4-C5-C12-C13 178°; hydrogen bond N11-H···O3 1.96 Å | 6.62 |

CC(=O)N[C@H](Cc1cncnc1)CC1(OC(F)(F)F)CC1

| conformer | shape | ΔE (kcal/mol) |
| --- | --- | --- |
| 1 | C1-C2-N4-C5 -174°; C2-N4-C5-C6 -77°; N4-C5-C6-C7 165°; C5-C6-C7-C8 -71°; N4-C5-C13-C14 -75° | 0.00 |
| 2 | C1-C2-N4-C5 171°; C2-N4-C5-C6 64°; N4-C5-C6-C7 168°; C5-C6-C7-C8 108°; N4-C5-C13-C14 -80° | 0.26 |
| 3 | C1-C2-N4-C5 176°; C2-N4-C5-C6 67°; N4-C5-C6-C7 171°; C5-C6-C7-C8 -72°; N4-C5-C13-C14 -60° | 0.43 |
| 4 | C1-C2-N4-C5 174°; C2-N4-C5-C6 -76°; N4-C5-C6-C7 165°; C5-C6-C7-C8 112°; N4-C5-C13-C14 44° | 0.71 |
| 5 | C1-C2-N4-C5 171°; C2-N4-C5-C6 -97°; N4-C5-C6-C7 55°; C5-C6-C7-C8 -96°; N4-C5-C13-C14 -73° | 0.93 |

CC(=O)N[C@H](Cc1nc(C#N)ncc1N)c1cc(N)ccc1O

| conformer | shape | ΔE (kcal/mol) |
| --- | --- | --- |
| 1 | C1-C2-N4-C5 176°; C2-N4-C5-C6 -75°; N4-C5-C6-C7 160°; C5-C6-C7-N8 101°; C13-C14-N15-H32 -13°; hydrogen bond N15-H···O3 1.97 Å | 0.00 |
| 2 | C1-C2-N4-C5 165°; C2-N4-C5-C6 -97°; N4-C5-C6-C7 64°; C5-C6-C7-N8 -95°; C13-C14-N15-H32 158° | 3.08 |
| 3 | C1-C2-N4-C5 -178°; C2-N4-C5-C6 -68°; N4-C5-C6-C7 -50°; C5-C6-C7-N8 -80°; C13-C14-N15-H32 155°; hydrogen bond N15-H···O3 2.07 Å | 3.26 |
| 4 | C1-C2-N4-C5 179°; C2-N4-C5-C6 -154°; N4-C5-C6-C7 55°; C5-C6-C7-N8 84°; C13-C14-N15-H32 14°; hydrogen bond O23-H···O3 1.77 Å | 4.79 |
| 5 | C1-C2-N4-C5 177°; C2-N4-C5-C6 -75°; N4-C5-C6-C7 172°; C5-C6-C7-N8 -8°; C13-C14-N15-H32 -21° | 4.88 |

CC(=O)N[C@](Cl)(C#N)S(=O)(=O)c1nnon1

| conformer | shape | ΔE (kcal/mol) |
| --- | --- | --- |
| 1 | C1-C2-N4-C5 -171°; C2-N4-C5-Cl6 75°; N4-C5-S9-O10 -175°; C5-S9-C12-N13 101°; hydrogen bond N4-H···O11 2.26 Å | 0.00 |
| 2 | C1-C2-N4-C5 175°; C2-N4-C5-Cl6 161°; N4-C5-S9-O10 -48°; C5-S9-C12-N13 84° | 0.42 |
| 3 | C1-C2-N4-C5 -171°; C2-N4-C5-Cl6 76°; N4-C5-S9-O10 -53°; C5-S9-C12-N13 96° | 0.94 |
| 4 | C1-C2-N4-C5 21°; C2-N4-C5-Cl6 68°; N4-C5-S9-O10 180°; C5-S9-C12-N13 -80° | 2.17 |
| 5 | C1-C2-N4-C5 175°; C2-N4-C5-Cl6 71°; N4-C5-S9-O10 38°; C5-S9-C12-N13 69° | 2.24 |